Calculated forces (kcal/mol/Å, ±0.2) and positions (Å), distorted molecules. Atoms in the order of the SMILES, hydrogens last

Fc1ccc(CC[C@@H](Cl)Br)cc1

Energy above the relaxed shape: 5.1 kcal/mol

| atom | Fx (kcal/mol/Å) | Fy (kcal/mol/Å) | Fz (kcal/mol/Å) | x (Å) | y (Å) | z (Å) |
| --- | --- | --- | --- | --- | --- | --- |
| F1 | -18.9 | -12.8 | -0.9 | -2.996 | -2.927 | 0.323 |
| C2 | 10.1 | 25.8 | 36.6 | -1.924 | -2.159 | 0.281 |
| C3 | 34.1 | 17.1 | -6.6 | -1.136 | -2.164 | -0.833 |
| C4 | -30.1 | -6.9 | 20.1 | 0.035 | -1.366 | -0.856 |
| C5 | -15.0 | -29.8 | -41.6 | 0.380 | -0.560 | 0.258 |
| C6 | 23.8 | 2.7 | -22.6 | 1.571 | 0.295 | 0.177 |
| C7 | 14.0 | 0.3 | 24.4 | 1.384 | 1.522 | -0.743 |
| C8 | -26.4 | -19.4 | 6.4 | 0.258 | 2.409 | -0.296 |
| Cl9 | -1.5 | 0.4 | -7.3 | 0.528 | 3.054 | 1.347 |
| Br10 | -2.9 | 4.8 | 1.1 | 0.022 | 3.814 | -1.593 |
| C11 | -29.7 | -17.4 | 2.4 | -0.448 | -0.588 | 1.356 |
| C12 | 8.2 | -4.2 | -11.6 | -1.621 | -1.368 | 1.406 |
| H13 | -2.3 | -4.5 | -7.8 | -1.391 | -2.794 | -1.659 |
| H14 | 8.4 | 2.9 | -3.3 | 0.624 | -1.394 | -1.752 |
| H15 | -11.8 | 9.6 | 5.8 | 2.435 | -0.294 | -0.209 |
| H16 | 10.2 | 10.0 | 16.8 | 1.810 | 0.613 | 1.165 |
| H17 | 1.4 | -0.7 | 1.1 | 2.299 | 2.114 | -0.773 |
| H18 | -4.6 | -9.3 | -17.7 | 1.170 | 1.229 | -1.745 |
| H19 | 20.7 | 19.0 | -0.3 | -0.701 | 1.821 | -0.258 |
| H20 | 5.6 | 13.2 | 17.8 | -0.208 | 0.001 | 2.200 |
| H21 | 6.7 | -0.7 | -12.6 | -2.255 | -1.383 | 2.300 |

O=P(O)(O)O/C=C/Cl

Energy above the relaxed shape: 36.2 kcal/mol

| atom | Fx (kcal/mol/Å) | Fy (kcal/mol/Å) | Fz (kcal/mol/Å) | x (Å) | y (Å) | z (Å) |
| --- | --- | --- | --- | --- | --- | --- |
| O1 | 1.6 | 12.0 | -1.3 | -1.737 | 0.433 | -1.209 |
| P2 | -24.2 | -83.1 | 5.1 | -1.179 | 0.601 | 0.122 |
| O3 | -12.3 | 197.9 | -82.0 | -0.408 | 1.786 | 0.596 |
| O4 | -13.3 | -9.0 | -2.5 | -2.165 | 0.437 | 1.335 |
| O5 | 6.0 | -33.8 | -8.3 | -0.031 | -0.421 | 0.512 |
| C6 | -5.8 | 0.1 | 5.7 | 0.902 | -0.770 | -0.446 |
| C7 | 0.8 | 0.0 | -0.1 | 2.112 | -1.145 | -0.055 |
| Cl8 | 0.8 | -0.2 | -0.5 | 3.290 | -1.652 | -1.197 |
| H9 | 47.4 | -84.4 | 83.6 | -0.840 | 2.677 | -0.165 |
| H10 | -1.6 | 0.7 | 1.3 | -2.822 | -0.246 | 1.176 |
| H11 | 0.6 | -0.3 | -0.9 | 0.565 | -0.743 | -1.472 |
| H12 | 0.0 | -0.1 | -0.1 | 2.415 | -1.165 | 0.979 |

CC(=O)O/C=C\C(=O)OCBr

Energy above the relaxed shape: 15.7 kcal/mol

| atom | Fx (kcal/mol/Å) | Fy (kcal/mol/Å) | Fz (kcal/mol/Å) | x (Å) | y (Å) | z (Å) |
| --- | --- | --- | --- | --- | --- | --- |
| C1 | 0.1 | -0.9 | 0.0 | 0.394 | -2.963 | 1.885 |
| C2 | -0.2 | 0.9 | -0.7 | -0.185 | -1.631 | 2.225 |
| O3 | 0.0 | -0.1 | 0.3 | -0.635 | -1.284 | 3.278 |
| O4 | 0.1 | -0.7 | 0.4 | -0.129 | -0.810 | 1.120 |
| C5 | 0.0 | 0.2 | 1.1 | -0.602 | 0.452 | 1.273 |
| C6 | 0.0 | 0.2 | 1.0 | -0.610 | 1.334 | 0.269 |
| C7 | -2.5 | 6.8 | -3.5 | -0.124 | 1.057 | -1.085 |
| O8 | 1.2 | -2.8 | -0.8 | 0.328 | 0.032 | -1.514 |
| O9 | -15.7 | -4.4 | 19.5 | -0.266 | 2.186 | -1.853 |
| C10 | -112.7 | -24.9 | -9.7 | 0.217 | 2.080 | -3.159 |
| Br11 | 158.6 | 31.3 | -6.9 | 1.895 | 2.409 | -3.231 |
| H12 | 0.0 | 0.1 | 0.1 | -0.104 | -3.365 | 1.006 |
| H13 | 0.1 | 0.2 | 0.0 | 1.447 | -2.842 | 1.637 |
| H14 | 0.0 | 0.2 | -0.1 | 0.282 | -3.634 | 2.729 |
| H15 | 0.0 | -0.1 | -0.6 | -0.965 | 0.691 | 2.262 |
| H16 | 0.0 | -0.2 | -0.3 | -0.993 | 2.322 | 0.469 |
| H17 | -14.1 | -4.6 | 0.2 | -0.270 | 2.844 | -3.747 |
| H18 | -14.8 | -1.2 | 0.0 | 0.090 | 1.080 | -3.555 |

C#CCCO/C=C/C#N

Energy above the relaxed shape: 104.0 kcal/mol

| atom | Fx (kcal/mol/Å) | Fy (kcal/mol/Å) | Fz (kcal/mol/Å) | x (Å) | y (Å) | z (Å) |
| --- | --- | --- | --- | --- | --- | --- |
| C1 | 64.0 | -152.8 | -325.9 | 0.762 | 2.760 | 2.563 |
| C2 | -56.8 | 157.8 | 336.1 | 1.014 | 2.340 | 1.254 |
| C3 | 58.1 | -154.8 | 37.5 | 1.105 | 1.680 | 0.096 |
| C4 | -51.5 | 6.7 | -112.9 | 0.249 | 0.418 | 0.218 |
| O5 | -47.3 | -48.7 | 26.9 | 0.560 | -0.224 | -1.141 |
| C6 | 206.0 | 213.2 | -93.7 | -0.178 | -1.458 | -1.407 |
| C7 | -258.7 | -176.4 | 229.9 | -1.004 | -1.977 | -0.741 |
| C8 | 0.2 | -16.1 | -30.7 | -1.789 | -3.238 | -1.062 |
| N9 | 34.7 | 59.0 | 21.6 | -2.390 | -4.219 | -1.356 |
| H10 | -19.2 | 77.7 | 94.7 | 0.593 | 3.379 | 3.283 |
| H11 | -42.7 | 73.0 | -112.5 | 0.819 | 2.104 | -0.720 |
| H12 | -10.4 | 0.5 | -2.2 | 2.154 | 1.351 | -0.058 |
| H13 | 35.9 | 14.0 | -9.5 | -0.889 | 0.571 | 0.272 |
| H14 | 36.4 | -37.2 | 57.7 | 0.353 | -0.323 | 0.904 |
| H15 | 28.4 | -23.9 | -83.5 | -0.040 | -1.740 | -2.351 |
| H16 | 23.0 | 7.9 | -33.5 | -1.367 | -1.739 | 0.313 |

O=CCSC(=O)Cc1cccs1

Energy above the relaxed shape: 8.9 kcal/mol

| atom | Fx (kcal/mol/Å) | Fy (kcal/mol/Å) | Fz (kcal/mol/Å) | x (Å) | y (Å) | z (Å) |
| --- | --- | --- | --- | --- | --- | --- |
| O1 | -12.7 | 0.8 | 1.5 | -3.644 | -1.120 | 2.173 |
| C2 | 26.2 | -20.5 | -5.0 | -2.481 | -1.081 | 1.902 |
| C3 | 4.8 | 42.3 | 1.0 | -1.637 | -2.335 | 1.569 |
| S4 | 3.3 | 5.9 | 10.3 | -0.783 | -2.072 | -0.021 |
| C5 | -1.6 | -17.2 | 90.2 | 0.638 | -1.162 | 0.568 |
| O6 | -12.6 | -1.1 | -71.2 | 0.851 | -1.018 | 1.797 |
| C7 | -1.1 | -28.0 | -33.5 | 1.577 | -0.695 | -0.478 |
| C8 | -18.6 | 10.8 | -49.0 | 1.274 | 0.706 | -0.840 |
| C9 | 27.4 | 26.3 | 65.4 | 0.675 | 1.164 | -2.034 |
| C10 | 11.9 | -5.0 | 29.5 | 0.511 | 2.578 | -2.027 |
| C11 | -22.6 | -0.5 | -44.9 | 0.986 | 3.153 | -0.833 |
| S12 | 9.1 | 4.7 | 21.5 | 1.593 | 1.984 | 0.208 |
| H13 | -1.9 | 6.1 | -0.9 | -1.887 | -0.158 | 1.896 |
| H14 | 4.2 | -2.1 | -4.0 | -0.901 | -2.447 | 2.365 |
| H15 | -16.0 | -23.6 | -4.1 | -2.258 | -3.181 | 1.491 |
| H16 | 2.4 | 23.8 | 17.8 | 1.465 | -1.393 | -1.366 |
| H17 | 6.3 | 0.9 | 6.0 | 2.586 | -0.824 | -0.115 |
| H18 | -11.8 | -24.6 | -31.9 | 0.418 | 0.521 | -2.802 |
| H19 | 0.2 | 6.3 | -0.9 | 0.047 | 3.110 | -2.836 |
| H20 | 3.2 | -5.5 | 2.2 | 0.937 | 4.204 | -0.576 |

O=C(CC(=O)[N+](=O)[O-])OC(F)(F)F

Energy above the relaxed shape: 152.1 kcal/mol

| atom | Fx (kcal/mol/Å) | Fy (kcal/mol/Å) | Fz (kcal/mol/Å) | x (Å) | y (Å) | z (Å) |
| --- | --- | --- | --- | --- | --- | --- |
| O1 | 9.6 | -16.7 | -231.1 | -0.285 | 0.224 | -1.156 |
| C2 | -34.5 | 11.7 | -89.3 | -0.328 | 0.179 | -0.020 |
| C3 | 186.7 | 85.8 | 247.3 | 0.724 | 0.596 | 0.621 |
| C4 | -11.8 | 80.2 | -28.1 | 2.073 | 0.523 | -0.052 |
| O5 | -42.2 | -92.7 | 30.0 | 2.778 | 1.480 | -0.387 |
| N6 | -105.3 | 67.1 | 85.7 | 2.312 | -0.965 | -0.611 |
| O7 | -27.8 | -25.4 | 20.9 | 1.485 | -1.811 | -0.425 |
| O8 | 168.4 | -26.1 | -116.7 | 3.230 | -0.987 | -1.251 |
| O9 | -249.1 | -45.9 | 181.4 | -1.362 | 0.101 | 0.589 |
| C10 | 190.6 | -159.3 | -87.7 | -2.842 | -0.101 | 0.102 |
| F11 | -14.7 | 18.8 | 61.5 | -2.692 | -1.153 | -0.915 |
| F12 | -72.8 | 122.9 | -20.4 | -3.018 | 0.839 | -0.635 |
| F13 | -19.2 | 30.0 | 20.9 | -3.548 | -0.572 | 1.025 |
| H14 | 3.6 | 48.3 | -36.4 | 0.807 | -0.143 | 1.590 |
| H15 | 18.5 | -98.7 | -38.0 | 0.488 | 1.989 | 1.164 |